## Computed electron affinities of radicals (isolated molecules, 298.15 K, from a machine-learned potential, ±0.02 eV)

radical: anion | electron affinity (eV)
C#Cc1ccc([O])c(Br)c1: C#Cc1ccc([O-])c(Br)c1 | 2.873
[C]#Cc1ccc(O)c(Br)c1: [C-]#Cc1ccc(O)c(Br)c1 | 3.272